Calculated enthalpies of isomers (gas phase, 298.15 K, from a machine-learned potential, ±2 kJ/mol)

C7H12O3

| isomer | relative enthalpy (kJ/mol) |
| --- | --- |
| OCC[C@H](O)/C=C/[C@@H]1CO1 | 200 |
| C=C[C@H](CO)OC/C=C\O | 177 |
| C=CCCC(=O)OCOC | 83 |
| C=CCOC(=O)[C@H](O)CC | 45 |
| CC(C)/C=C/OCC(=O)O | 45 |
| CC[C@H]1C[C@H](OC)C(=O)O1 | 20 |
| COC(=O)CC[C@H](C)C=O | 0 |
| C/C(=C/CCO)CC(=O)O | 0 |

C7H9F3O2

| isomer | relative enthalpy (kJ/mol) |
| --- | --- |
| FC(F)(F)O[C@]12CCCO[C@H]1C2 | 178 |
| O=C([C@H]1CCCCO1)C(F)(F)F | 115 |
| FC(F)(F)[C@H]1C[C@@H]2CCO[C@@H]2O1 | 79 |
| CCC(=O)CCC(=O)C(F)(F)F | 68 |
| CC[C@H]1C[C@@H](C(F)(F)F)C(=O)O1 | 0 |